Distorted molecules: calculated positions (Å), displacements from the relaxed shape (Å), forces (eV/Å, ±0.009) and work on the way back, half of force times distance (eV); atoms in the order of the SMILES, hydrogens last

C#C[C@H]1CC[C@@H](SC)C1=O

{"atoms": ["C", "C", "C", "C", "C", "C", "S", "C", "C", "O", "H", "H", "H", "H", "H", "H", "H", "H", "H", "H"],
 "positions": [[1.771, 0.312, 2.953], [1.276, 0.711, 1.929], [0.691, 1.168, 0.679], [1.502, 0.86, -0.587], [0.442, 0.804, -1.695], [-0.826, 0.123, -1.079], [-0.42, -1.68, -1.009], [-1.884, -2.272, -0.147], [-0.705, 0.579, 0.4], [-1.614, 0.531, 1.189], [2.199, -0.039, 3.858], [0.521, 2.248, 0.742], [1.988, -0.108, -0.477], [2.268, 1.608, -0.776], [0.145, 1.814, -1.985], [0.791, 0.287, -2.588], [-1.714, 0.297, -1.506], [-1.944, -1.852, 0.854], [-2.784, -2.027, -0.706], [-1.78, -3.353, -0.086]],
 "displacements": [[0.0, 0.0, 0.0], [0.0, 0.0, 0.0], [0.0, 0.0, 0.0], [0.0, 0.0, 0.0], [0.0, 0.0, 0.0], [-0.077, 0.015, -0.038], [0.0, 0.0, 0.0], [0.0, 0.0, 0.0], [0.0, 0.0, 0.0], [0.0, 0.0, 0.0], [0.0, 0.0, 0.0], [0.0, 0.0, 0.0], [0.0, 0.0, 0.0], [0.0, 0.0, 0.0], [0.0, 0.0, 0.0], [0.0, 0.0, 0.0], [0.0, 0.0, 0.0], [0.0, 0.0, 0.0], [0.0, 0.0, 0.0], [0.0, 0.0, 0.0]],
 "forces": [[-0.018, 0.011, -0.034], [-0.007, -0.021, 0.02], [-0.027, -0.178, -0.157], [-0.272, -0.142, 0.014], [-0.828, -0.032, -0.193], [5.379, -0.673, 2.472], [-0.407, 0.552, -0.073], [0.009, -0.125, 0.043], [-0.782, -0.071, -0.634], [0.102, -0.001, 0.188], [0.005, 0.001, 0.005], [-0.032, -0.001, -0.007], [0.004, -0.004, 0.009], [-0.038, -0.001, -0.033], [0.109, 0.049, -0.05], [0.008, 0.006, -0.008], [-3.183, 0.648, -1.558], [0.004, 0.002, -0.017], [0.01, -0.013, -0.008], [-0.035, -0.007, 0.019]],
 "work": [[0.0], [0.0], [0.0], [0.0], [0.0], [0.259], [0.0], [0.0], [0.0], [0.0], [0.0], [0.0], [0.0], [0.0], [0.0], [0.0], [0.0], [0.0], [0.0], [0.0]]}

Sum of the work: 0.259 eV. Energy above the relaxed shape: 0.244 eV

C[S@](=O)[C@H]1N[C@H]1c1ccc(C(F)(F)F)cc1

{"atoms": ["C", "S", "O", "C", "N", "C", "C", "C", "C", "C", "C", "F", "F", "F", "C", "C", "H", "H", "H", "H", "H", "H", "H", "H", "H", "H"],
 "positions": [[3.452, -1.369, 1.978], [2.229, -0.501, 0.961], [1.145, -0.029, 1.95], [1.52, -2.01, 0.179], [0.348, -2.558, 0.891], [0.21, -1.899, -0.394], [-0.488, -0.613, -0.592], [-1.621, -0.3, 0.173], [-2.3, 0.943, -0.032], [-1.799, 1.836, -0.932], [-2.536, 3.128, -1.09], [-1.75, 4.131, -1.534], [-3.148, 3.534, -0.037], [-3.527, 3.005, -2.037], [-0.685, 1.574, -1.686], [-0.013, 0.354, -1.503], [4.158, -1.811, 1.306], [2.945, -2.149, 2.568], [3.98, -0.623, 2.565], [2.295, -2.663, -0.159], [0.11, -1.867, 1.622], [0.017, -2.584, -1.241], [-2.029, -1.007, 0.833], [-3.19, 1.14, 0.57], [-0.289, 2.322, -2.357], [0.892, 0.117, -2.049]],
 "displacements": [[0.004, 0.024, 0.007], [-0.001, 0.004, -0.031], [-0.036, 0.022, 0.008], [-0.024, -0.018, -0.043], [-0.014, -0.019, 0.017], [-0.013, -0.016, 0.042], [-0.005, -0.036, -0.007], [0.014, 0.002, 0.026], [-0.001, 0.038, -0.015], [0.012, -0.007, -0.013], [0.019, 0.002, 0.041], [0.0, 0.018, 0.005], [0.018, -0.007, -0.02], [-0.018, 0.011, 0.029], [-0.019, -0.003, -0.024], [-0.005, -0.013, -0.01], [-0.017, 0.045, 0.0], [0.009, -0.014, -0.011], [0.042, 0.032, -0.037], [0.003, 0.027, -0.029], [0.008, -0.008, 0.026], [-0.02, 0.004, -0.004], [-0.023, 0.022, -0.022], [-0.005, 0.019, 0.009], [-0.002, 0.009, -0.002], [0.002, -0.043, 0.011]],
 "forces": [[-0.627, -0.076, -0.032], [-1.547, 0.332, 1.57], [1.469, -0.698, -1.444], [0.857, 0.792, 1.629], [0.272, 0.091, 0.219], [-0.979, -0.489, -2.098], [-0.647, 1.44, 0.559], [-0.102, 1.765, -1.706], [0.297, -2.372, 1.327], [-0.652, 1.115, 0.095], [-0.103, 0.055, -2.656], [0.016, -0.338, 0.212], [-0.553, 0.532, 1.978], [0.579, -0.151, 0.16], [1.317, -0.899, -0.172], [-0.327, -0.212, 0.139], [0.48, -0.402, -0.459], [0.234, 0.528, -0.095], [-0.273, -0.038, 0.192], [0.159, -0.492, -0.237], [0.192, -0.149, -0.2], [0.038, 0.159, 0.608], [-0.353, -0.748, 0.894], [0.36, 0.109, -0.334], [-0.045, -0.069, -0.036], [-0.062, 0.217, -0.115]],
 "work": [[0.002], [0.023], [0.04], [0.052], [0.001], [0.034], [0.026], [0.021], [0.055], [0.008], [0.055], [0.003], [0.027], [0.004], [0.009], [-0.002], [0.013], [0.002], [0.01], [0.003], [0.001], [0.001], [0.014], [0.001], [0.0], [0.005]]}

Sum of the work: 0.411 eV. Energy above the relaxed shape: 0.415 eV

Cc1ccc([C@H]2NC(=O)[C@@H]2[N+](=O)[O-])cc1

{"atoms": ["C", "C", "C", "C", "C", "C", "N", "C", "O", "C", "N", "O", "O", "C", "C", "H", "H", "H", "H", "H", "H", "H", "H", "H", "H"],
 "positions": [[-0.179, -3.494, -2.238], [-0.014, -2.256, -1.572], [0.405, -0.987, -2.123], [0.268, 0.235, -1.442], [-0.251, 0.288, -0.29], [-0.185, 1.671, 0.584], [-1.413, 1.92, 1.204], [-0.669, 1.986, 2.55], [-0.904, 2.598, 3.853], [0.698, 1.472, 1.709], [1.784, 2.987, 1.715], [1.259, 3.96, 1.262], [2.735, 2.603, 2.067], [-0.809, -0.881, 0.316], [-0.902, -2.212, -0.315], [1.02, -3.648, -2.795], [-0.944, -3.724, -2.803], [0.045, -4.354, -1.411], [0.951, -1.153, -3.002], [0.896, 1.228, -1.821], [-0.044, 2.495, -0.203], [-2.489, 2.12, 1.113], [1.075, 0.738, 2.218], [-1.412, -0.682, 1.081], [-1.268, -2.916, -0.037]],
 "displacements": [[-0.089, -0.012, 0.038], [0.109, -0.085, -0.03], [-0.053, 0.043, -0.029], [-0.133, 0.044, -0.006], [-0.019, -0.011, -0.089], [0.043, 0.059, 0.064], [-0.049, 0.045, -0.207], [-0.037, -0.116, 0.013], [-0.015, 0.141, 0.205], [0.028, -0.239, -0.074], [0.105, 0.191, -0.057], [-0.084, 0.1, -0.012], [-0.026, 0.048, -0.21], [0.005, -0.045, -0.044], [-0.144, -0.158, -0.008], [0.163, -0.031, -0.002], [-0.061, -0.199, 0.22], [0.276, -0.036, 0.181], [-0.007, -0.056, 0.051], [0.041, 0.161, 0.062], [-0.017, 0.056, -0.043], [-0.155, 0.062, -0.101], [-0.08, -0.06, 0.112], [-0.096, 0.085, -0.235], [-0.054, 0.011, -0.179]],
 "forces": [[10.207, -3.783, 2.373], [-4.364, 4.452, 3.374], [-0.519, -3.059, 1.512], [5.317, 1.897, -6.692], [-2.629, 0.668, 6.777], [-0.865, -3.351, -7.447], [-1.713, 1.082, 7.62], [-1.629, 3.699, 3.841], [1.195, -4.257, -8.385], [-4.813, 9.092, 0.776], [-12.652, -1.657, -3.413], [0.943, 1.148, 0.099], [12.071, -1.452, 3.919], [0.339, -2.816, -3.875], [11.761, 19.446, -7.573], [-3.692, 0.139, 0.575], [-3.691, -0.82, -2.997], [-1.12, 1.712, -1.91], [0.679, 0.587, -1.349], [-1.905, -2.66, 0.512], [0.892, -1.074, 1.3], [3.277, -0.409, -0.57], [2.876, -4.524, 1.704], [-2.099, 0.468, 3.573], [-7.864, -14.528, 6.256]],
 "work": [[0.386], [0.478], [0.074], [0.292], [0.28], [0.356], [0.722], [0.159], [1.169], [1.183], [0.725], [-0.017], [0.603], [-0.149], [2.353], [0.304], [0.136], [0.358], [0.053], [0.237], [0.066], [0.238], [-0.116], [0.299], [0.427]]}

Sum of the work: 10.615 eV. Energy above the relaxed shape: 11.371 eV

FC(F)(F)c1ccc(-c2ccc(Cl)cc2)cc1

{"atoms": ["F", "C", "F", "F", "C", "C", "C", "C", "C", "C", "C", "C", "Cl", "C", "C", "C", "C", "H", "H", "H", "H", "H", "H", "H", "H"],
 "positions": [[-4.784, -0.111, -1.571], [-3.553, 0.352, -2.382], [-3.679, -0.152, -3.578], [-4.006, 1.831, -2.628], [-2.43, 0.304, -1.499], [-1.137, 0.376, -2.241], [-0.005, 0.166, -1.489], [-0.053, -0.093, -0.114], [1.153, -0.137, 0.971], [2.313, 0.65, 0.496], [3.384, 0.618, 1.09], [3.467, -0.425, 2.177], [5.041, -0.534, 3.245], [2.378, -0.998, 2.543], [1.223, -1.082, 1.76], [-1.213, -0.088, 0.616], [-2.39, 0.173, -0.111], [-1.187, 0.384, -3.223], [0.848, 0.168, -1.836], [2.216, 1.377, -0.282], [4.361, 1.133, 0.863], [2.494, -1.954, 3.335], [0.467, -1.732, 2.019], [-1.423, -0.192, 1.665], [-3.484, 0.032, 0.451]],
 "displacements": [[-0.036, -0.052, 0.156], [0.126, -0.124, -0.059], [-0.09, -0.086, -0.035], [-0.063, 0.051, -0.128], [-0.004, 0.031, 0.028], [0.055, 0.041, -0.076], [0.022, -0.032, -0.062], [0.021, -0.094, -0.07], [-0.017, 0.01, 0.231], [0.019, 0.021, 0.047], [-0.082, 0.124, -0.091], [-0.049, 0.003, -0.041], [0.068, 0.071, 0.112], [-0.035, 0.214, 0.014], [-0.025, -0.016, -0.029], [0.108, -0.028, 0.035], [0.103, 0.097, 0.042], [-0.043, -0.092, 0.013], [-0.082, -0.054, 0.094], [-0.033, 0.015, 0.062], [0.029, 0.032, -0.096], [0.02, -0.023, 0.002], [0.071, -0.039, 0.003], [-0.045, -0.001, 0.013], [-0.032, -0.001, 0.11]],
 "forces": [[3.115, 0.786, -2.299], [-7.612, 3.529, 1.544], [1.127, -0.305, 1.084], [1.519, -3.453, 0.66], [4.537, -0.1, -1.457], [-2.297, -1.149, 6.478], [-7.056, -0.046, 3.632], [1.534, 0.72, 3.996], [-1.451, 5.982, -11.942], [-8.286, 0.785, -2.936], [10.296, -2.362, 5.979], [4.555, 4.314, -0.478], [-2.221, 0.134, -1.688], [-0.781, -7.724, 4.552], [1.472, -2.907, 5.587], [-2.86, 0.809, -1.991], [-4.243, -1.391, 0.946], [0.202, 0.406, -4.534], [8.204, 0.103, -3.97], [-0.642, 0.104, -0.555], [-1.469, -0.372, 0.043], [-0.251, 2.955, -1.674], [-1.44, -1.34, 0.277], [0.956, -0.161, 0.297], [3.093, 0.683, -1.552]],
 "work": [[0.256], [0.744], [0.057], [0.178], [0.031], [0.333], [0.189], [0.158], [1.337], [0.139], [0.841], [0.095], [0.165], [0.781], [0.076], [0.201], [0.266], [0.052], [0.526], [0.006], [0.029], [0.038], [0.025], [0.019], [0.135]]}

Sum of the work: 6.678 eV. Energy above the relaxed shape: 6.813 eV